Bonds broken and formed (computed, isolated molecules, 298.15 K, bond dissociation enthalpies in kcal/mol, from a machine-learned potential, ±0.5 kcal/mol)

Cc1ccc(C=[N+]=[N-])cc1 + S → CS + [N-]=[N+]=Cc1ccccc1; broken C-C in Cc1ccc(C=[N+]=[N-])cc1 103.7, S-H in S 90.9; formed C-S in CS 74.4, C-H in [N-]=[N+]=Cc1ccccc1 113.4; ΔH 194.6 - 187.8 = 6.8 kcal/mol